**Deprotonation enthalpy by substituent, calculated (gas phase, 298.15 K, from a machine-learned potential, ±0.02 eV)**

substituent  molecule                 product                     deprotonation enthalpy (eV)
isopropyl    CC(=O)CNC(=O)NCC(C)C     CC(=O)C[N-]C(=O)NCC(C)C     15.251
vinyl        C=CCNC(=O)NCC(C)=O       C=CCNC(=O)[N-]CC(C)=O       15.208
fluoro       CC(=O)CNC(=O)NCF         CC(=O)C[N-]C(=O)NCF         14.982
tert-butyl   CC(=O)CNC(=O)NCC(C)(C)C  CC(=O)C[N-]C(=O)NCC(C)(C)C  15.236
formyl       CC(=O)CNC(=O)NCC=O       CC(=O)C[N-]C(=O)NCC=O       15.169
phenyl       CC(=O)CNC(=O)NCc1ccccc1  CC(=O)C[N-]C(=O)NCc1ccccc1  15.147
amino        CC(=O)CNC(=O)NCN         CC(=O)C[N-]C(=O)NCN         15.097
aminomethyl  CC(=O)CNC(=O)NCCN        CC(=O)C[N-]C(=O)NCCN        15.188

substituent     molecule                            product                                 deprotonation enthalpy (eV)
vinyl           C=CC(=O)CC(=O)c1ccc(C(F)(F)F)cc1    C=CC(=O)[CH-]C(=O)c1ccc(C(F)(F)F)cc1    14.325
dihydroxyboryl  O=C(CC(=O)c1ccc(C(F)(F)F)cc1)B(O)O  O=C([CH-]C(=O)c1ccc(C(F)(F)F)cc1)B(O)O  13.667
H               O=CCC(=O)c1ccc(C(F)(F)F)cc1         O=C[CH-]C(=O)c1ccc(C(F)(F)F)cc1         14.202
formyl          O=CC(=O)CC(=O)c1ccc(C(F)(F)F)cc1    O=CC(=O)[CH-]C(=O)c1ccc(C(F)(F)F)cc1    14.037
methoxy         COC(=O)CC(=O)c1ccc(C(F)(F)F)cc1     COC(=O)[CH-]C(=O)c1ccc(C(F)(F)F)cc1     14.542
methyl          CC(=O)CC(=O)c1ccc(C(F)(F)F)cc1      CC(=O)[CH-]C(=O)c1ccc(C(F)(F)F)cc1      14.361

substituent    molecule              product                  deprotonation enthalpy (eV)
fluoro         CCCOC(=O)C(O)F        CCCOC(=O)[C-](O)F        16.331
acetyl         CCCOC(=O)C(O)C(C)=O   CCCOC(=O)[C-](O)C(C)=O   14.780
aminomethyl    CCCOC(=O)C(O)CN       CCCOC(=O)[C-](O)CN       15.931
carbamoyl      CCCOC(=O)C(O)C(N)=O   CCCOC(=O)[C-](O)C(N)=O   14.990
acetoxy        CCCOC(=O)C(O)OC(C)=O  CCCOC(=O)[C-](O)OC(C)=O  16.125
amino          CCCOC(=O)C(N)O        CCCOC(=O)[C-](N)O        16.223
dimethylamino  CCCOC(=O)C(O)N(C)C    CCCOC(=O)[C-](O)N(C)C    16.125
hydroxy        CCCOC(=O)C(O)O        CCCOC(=O)[C-](O)O        16.308